## Calculated enthalpies of isomers of C6H11NO2 (gas phase, 298.15 K, ±0.19 kcal/mol)

isomer: enthalpy above the lowest of these (kcal/mol)
CC[C@H]1COC(=O)[C@H]1N: 1.2
CC[C@H]1COC(=O)[C@@H]1N: 0.0